Electron affinities of radicals, calculated (gas phase, 298.15 K, from a machine-learned potential, ±0.5 kcal/mol):

{"radical": "[CH2]S(=O)(=O)C#[N+][O-]", "anion": "[CH2-]S(=O)(=O)C#[N+][O-]", "electron_affinity_kcal_per_mol": 76.6}
{"radical": "COCOC(=O)[C](O)C(=O)OC", "anion": "COCOC(=O)[C-](O)C(=O)OC", "electron_affinity_kcal_per_mol": 50.5}
{"radical": "COCOC(=O)C([O])C(=O)OC", "anion": "COCOC(=O)C([O-])C(=O)OC", "electron_affinity_kcal_per_mol": 67.8}
{"radical": "C=C[C](OCC=Cc1ccco1)C(=O)O", "anion": "C=C[C-](OCC=Cc1ccco1)C(=O)O", "electron_affinity_kcal_per_mol": 43.4}
{"radical": "C=CC(OCC=Cc1ccco1)C([O])=O", "anion": "C=CC(OCC=Cc1ccco1)C(=O)[O-]", "electron_affinity_kcal_per_mol": 87.9}
{"radical": "[CH2]S(=O)(=O)c1ccnc(C2CC2)c1", "anion": "[CH2-]S(=O)(=O)c1ccnc(C2CC2)c1", "electron_affinity_kcal_per_mol": 60.8}
{"radical": "C[C](C=O)CCCN", "anion": "C[C-](C=O)CCCN", "electron_affinity_kcal_per_mol": 43.2}
{"radical": "C=Cc1cc(C([NH])=O)cc([N+](=O)[O-])c1", "anion": "C=Cc1cc(C([NH-])=O)cc([N+](=O)[O-])c1", "electron_affinity_kcal_per_mol": 81.8}
{"radical": "COOC(=O)[CH]OC(C)=O", "anion": "COOC(=O)[CH-]OC(C)=O", "electron_affinity_kcal_per_mol": 50.6}
{"radical": "[CH2]C(=O)OCC(=O)OOC", "anion": "[CH2-]C(=O)OCC(=O)OOC", "electron_affinity_kcal_per_mol": 50.8}
{"radical": "C=C[CH]C(=O)Cc1ccco1", "anion": "C=C[CH-]C(=O)Cc1ccco1", "electron_affinity_kcal_per_mol": 46.9}
{"radical": "C=CCC(=O)[CH]c1ccco1", "anion": "C=CCC(=O)[CH-]c1ccco1", "electron_affinity_kcal_per_mol": 42.3}
{"radical": "C=CO[C](C=C)C(=O)OC", "anion": "C=CO[C-](C=C)C(=O)OC", "electron_affinity_kcal_per_mol": 41.8}
{"radical": "COC(=O)[CH]NS(=O)(=O)c1cccc(N)c1", "anion": "COC(=O)[CH-]NS(=O)(=O)c1cccc(N)c1", "electron_affinity_kcal_per_mol": 46.1}
{"radical": "COC(=O)C[N]S(=O)(=O)c1cccc(N)c1", "anion": "COC(=O)C[N-]S(=O)(=O)c1cccc(N)c1", "electron_affinity_kcal_per_mol": 78.3}
{"radical": "COC(=O)CNS(=O)(=O)c1cccc([NH])c1", "anion": "COC(=O)CNS(=O)(=O)c1cccc([NH-])c1", "electron_affinity_kcal_per_mol": 55.4}